## Geometry (calculated, isolated molecules, Å, at the energy minimum)

### CC(C)C[C@@H](C)C(=O)OO, C7H14O3

24
CC(C)C[C@@H](C)C(=O)OO C7H14O3
C 0.7007 -0.4522 -0.3852
H 2.0961 -1.4311 1.7432
H -0.7378 -1.8830 -2.2740
O -2.1037 -1.4893 0.0994
H 1.7824 2.0254 0.2294
H 0.0397 2.1568 0.4957
C 2.1449 -0.3469 1.6440
H 1.1401 2.1626 1.8652
H 0.1679 -0.5943 -3.0784
O -3.5582 0.3815 0.9235
C -0.6977 -0.8103 -2.4548
H -0.5886 1.0147 -1.3144
O -2.4396 0.7196 0.0831
C -1.7630 -0.3905 -0.2689
H 2.2825 0.0795 2.6370
C 0.9609 1.7246 0.8836
H -1.5944 -0.5186 -2.9995
C 0.8893 0.2051 0.9808
H 1.5511 -0.2000 -1.0257
H 3.0282 -0.1024 1.0505
H 0.0325 -0.0600 1.6095
H -3.4556 -0.5937 0.9532
H 0.6999 -1.5383 -0.2659
C -0.5776 -0.0593 -1.1313

Rotational constants (GHz): 1.653, 0.882, 0.725

### CC(C)C[C@@H](C)Cc1ccccc1, C13H20

33
CC(C)C[C@@H](C)Cc1ccccc1 C13H20
H 0.8346 0.9958 0.9658
H -0.9665 -2.8436 0.1521
H -1.8056 1.1530 2.4915
H 3.8922 -2.2054 -0.4498
H 0.7002 2.8933 -0.1935
C 0.0038 -0.8227 1.7084
C 2.1628 -3.3241 -1.0578
C -1.2101 1.9936 -0.7408
H 2.7063 -3.9426 -1.7576
H -1.5519 1.2153 -2.7285
H 0.2707 -4.2592 -1.4457
C 0.7957 -3.5008 -0.8820
C -0.1657 0.6129 1.1903
C 2.1268 -1.5541 0.5771
C 0.0989 -2.7029 0.0207
H -2.2661 2.8047 -2.4554
C -0.7865 1.4823 2.2768
H -0.9849 -1.2445 1.9089
H -0.8299 2.5298 1.9820
H -0.5197 -0.0291 -0.8302
H -3.0201 1.3661 -1.7633
C -0.9942 0.6262 -0.0929
C -2.0646 1.8383 -1.9931
C 2.8280 -2.3472 -0.3229
H -0.0670 3.6178 -1.6026
C 0.7521 -1.7184 0.7599
H 0.7087 2.0384 -1.7361
C 0.1091 2.6759 -1.0826
H -0.2126 1.4194 3.2017
H -1.7560 2.6320 -0.0402
H -1.9729 0.1839 0.1284
H 2.6513 -0.7973 1.1474
H 0.5332 -0.7870 2.6638

Rotational constants (GHz): 1.185, 0.439, 0.393

### CC(C)C[C@@H](C)N(C)C, C8H19N

28
CC(C)C[C@@H](C)N(C)C C8H19N
H 1.0640 -0.8797 -0.9041
H 0.1751 -2.9100 1.7851
C 0.1215 0.9896 -0.4923
C -1.4278 -0.3567 -1.9606
C -1.3290 0.6881 -0.8569
H 0.6196 1.4349 -1.3603
H -0.8780 -0.0311 -2.8471
H 1.8234 -2.2918 1.6240
C 0.0970 -0.3280 2.2412
H -1.5668 2.4006 -2.1600
H 0.1436 1.7563 0.2884
C 0.9552 -0.2103 -0.0469
C 0.8303 -2.3131 1.1510
H -1.9869 2.7230 -0.4780
H -3.0840 1.7919 -1.4997
H 2.8583 0.7096 -0.4896
H -0.5601 -0.9203 2.8773
H -0.3621 0.6494 2.1044
N 0.2471 -0.9999 0.9650
C -2.0341 1.9744 -1.2697
H 0.9214 -2.8128 0.1870
H 2.9726 -0.5773 0.7063
H -1.8229 0.2862 0.0305
H -2.4663 -0.5143 -2.2523
H -1.0230 -1.3145 -1.6372
H 1.0482 -0.1917 2.7755
H 2.3084 0.9959 1.1572
C 2.3553 0.2517 0.3619

Rotational constants (GHz): 2.311, 0.947, 0.897

### CC(C)C[C@@H](C)O, C6H14O

21
CC(C)C[C@@H](C)O C6H14O
H -2.4181 -0.4824 -1.8692
H 1.4881 -1.3036 1.0289
H -0.7994 1.0993 -0.8695
H 1.5891 0.5670 -0.5720
H -2.2764 -2.2174 -1.5513
H -2.8077 -1.1324 -0.2674
H 0.7934 -0.2426 2.2596
H 2.0694 2.3768 1.0667
C -0.6978 -1.0144 -0.6931
H -1.1457 0.4907 0.7452
H -0.4404 -1.7647 0.0625
C 0.9519 0.6807 0.3070
C -0.4817 0.3715 -0.1172
H 0.4200 2.2667 1.6789
C 1.0452 2.1209 0.7951
H 0.7122 2.8225 0.0301
C 1.4478 -0.2753 1.3852
O 0.1912 -1.1414 -1.8018
C -2.1375 -1.2240 -1.1220
H 2.4510 0.0005 1.7106
H 0.0453 -1.9985 -2.2060

Rotational constants (GHz): 4.388, 1.422, 1.330

### CC(C)N[N+](=O)[O-], C3H8N2O2

15
CC(C)N[N+](=O)[O-] C3H8N2O2
H -0.0667 0.3367 1.8767
H 1.6065 -0.6508 -0.0057
O 1.2351 -2.8543 -0.2594
H -1.0575 0.1257 -1.0063
H 0.7524 1.7281 -1.5158
C -0.2729 0.2872 -0.2713
H 1.1997 1.7988 0.1948
H -0.3565 2.4311 -0.3296
C 0.3730 1.6423 -0.5002
N 0.3639 -2.0421 -0.5258
N 0.7566 -0.7178 -0.5499
H -1.2627 -0.8360 1.2940
H -1.6359 0.8864 1.2846
C -0.8435 0.1550 1.1325
O -0.7916 -2.2904 -0.8185

Rotational constants (GHz): 5.139, 1.733, 1.562

### CC(C)OS(=O)(=O)O, C3H8O4S

16
CC(C)OS(=O)(=O)O C3H8O4S
C -0.3800 -1.3200 -1.2337
H 0.3539 -1.8142 -1.8681
O 0.7395 2.0207 1.2263
H -0.9312 -2.0801 -0.6825
H -1.8524 2.5035 -0.5559
H 0.7888 -1.8720 1.2030
C 0.3239 -0.3921 -0.2745
H 0.8145 0.4178 -0.8133
O -1.6742 1.9813 1.8105
C 1.2986 -1.0897 0.6427
S -0.6058 1.7084 0.9270
H -1.0743 -0.7707 -1.8656
O -0.8957 2.4305 -0.4526
H 2.0916 -1.5453 0.0510
H 1.7433 -0.3822 1.3373
O -0.7404 0.2042 0.5484

Rotational constants (GHz): 3.174, 1.283, 1.149